Computed bond dissociation enthalpies (isolated molecules, 298.15 K, ±2 kJ/mol)

CC(C)(C)c1cccc(CC[N+](=O)[O-])c1:

bond	radicals formed	bond dissociation enthalpy (kJ/mol)
C-H	CC(C)(C)c1cc[c]c(CC[N+](=O)[O-])c1 + hydrogen atom, [H]	472
C-H	CC(C)(C)c1c[c]cc(CC[N+](=O)[O-])c1 + hydrogen atom, [H]	470
C-H	CC(C)(C)c1[c]ccc(CC[N+](=O)[O-])c1 + hydrogen atom, [H]	467
C-H	CC(C)(C)c1[c]c(CC[N+](=O)[O-])ccc1 + hydrogen atom, [H]	466
C-C	CC(C)(C)c1c[c]ccc1 + [CH2]C[N+](=O)[O-]	437
C-H	[CH2]C(C)(C)c1cccc(CC[N+](=O)[O-])c1 + hydrogen atom, [H]	429
C-C	tert-butyl radical, C[C](C)C + O=[N+]([O-])CCc1c[c]ccc1	414
C-H	CC(C)(C)c1cccc(C[CH][N+](=O)[O-])c1 + hydrogen atom, [H]	406
C-H	CC(C)(C)c1cccc([CH]C[N+](=O)[O-])c1 + hydrogen atom, [H]	373
C-C	[CH2]c1cccc(C(C)(C)C)c1 + [CH2][N+](=O)[O-]	332
C-C	methyl radical, [CH3] + C[C](C)c1cccc(CC[N+](=O)[O-])c1	318
C-N	[CH2]Cc1cccc(C(C)(C)C)c1 + O=[N+][O-]	264

ONc1ccsc1:

bond	radicals formed	bond dissociation enthalpy (kJ/mol)
C-H	ONc1[c]scc1 + hydrogen atom, [H]	500
C-H	ONc1c[c]sc1 + hydrogen atom, [H]	492
C-H	ONc1[c]csc1 + hydrogen atom, [H]	485
C-N	[NH]O + [c]1ccsc1	357
N-H	O[N]c1ccsc1 + hydrogen atom, [H]	305
O-H	[O]Nc1ccsc1 + hydrogen atom, [H]	302
N-O	hydroxyl radical, [OH] + [NH]c1ccsc1	201

CS(=O)(=O)C1CCC1=O:

bond	radicals formed	bond dissociation enthalpy (kJ/mol)
C-H	[CH2]S(=O)(=O)C1CCC1=O + hydrogen atom, [H]	438
C-H	CS(=O)(=O)C1[CH]CC1=O + hydrogen atom, [H]	424
C-H	CS(=O)(=O)[C]1CCC1=O + hydrogen atom, [H]	403
C-H	CS(=O)(=O)C1C[CH]C1=O + hydrogen atom, [H]	393
C-S	methyl radical, [CH3] + O=C1CCC1[S](=O)=O	309
C-S	C[S](=O)=O + O=C1[CH]CC1	275